Geometry (computed, gas phase, Å, at the energy minimum):

CC(=O)OC[C@H](C(=O)O)C(=O)NCC(F)(F)F, C8H10F3NO5:

Rotational constants (GHz): 0.495, 0.347, 0.235

27
CC(=O)OC[C@H](C(=O)O)C(=O)NCC(F)(F)F
C -0.348 -3.104 -1.365
O 0.741 2.765 -2.460
F -0.200 -4.429 -1.309
H -0.497 2.835 -0.518
H 2.749 0.599 -1.954
H -0.604 1.051 3.761
C -1.433 0.986 1.812
H -0.110 -2.866 0.723
C -0.419 1.804 -0.193
O -0.561 1.827 1.241
C -1.559 1.250 3.279
H 1.680 1.690 0.126
H -1.801 2.297 3.447
O 2.305 -0.655 -0.846
H -0.723 -0.636 0.071
O -2.022 0.116 1.211
O 2.468 1.376 -2.484
H -1.232 1.237 -0.639
C 1.191 -0.222 -0.555
C 0.331 -2.453 -0.181
C 0.952 1.282 -0.582
N 0.169 -1.023 -0.214
H 1.391 -2.691 -0.221
F -1.659 -2.840 -1.376
H -2.327 0.610 3.697
F 0.155 -2.680 -2.523
C 1.362 1.874 -1.949

C=C[C@H](CO)C[C@H](O)C=C, C8H14O2:

Rotational constants (GHz): 1.991, 0.720, 0.685

24
C=C[C@H](CO)C[C@H](O)C=C
H -0.235 -2.640 1.380
H 0.078 2.268 -2.219
H 0.376 1.068 0.568
O 2.127 -0.170 2.253
C 0.850 -1.033 0.344
H 1.504 0.706 -0.720
C -1.180 -0.849 1.854
C 0.593 0.356 -0.228
H -2.806 1.894 -1.234
H -1.450 0.005 -0.804
H 1.342 -0.379 2.769
C 2.153 -1.057 1.150
C -0.773 1.773 -1.762
H 0.986 -1.726 -0.491
C -1.953 2.386 -1.684
H 2.361 -2.080 1.480
H -1.258 0.224 1.737
H -1.901 -1.326 2.502
H 2.978 -0.730 0.520
H -0.794 -0.428 -3.003
H -2.098 3.389 -2.058
C -0.528 0.387 -1.253
C -0.252 -1.567 1.218
O -0.121 -0.473 -2.321

C=C(C)/C=C/C=C/C=C\C=O, C10H12O:

Rotational constants (GHz): 4.004, 0.288, 0.269

23
C=C(C)/C=C/C=C/C=C\C=O
H 3.089 0.433 -1.298
C -2.181 -0.493 2.268
H -2.951 0.204 1.956
H -1.710 0.936 0.088
H 2.354 -0.824 -2.282
H 3.417 0.370 -3.032
H -0.486 1.734 -1.844
H -3.342 -1.106 3.922
C -2.415 -1.226 3.379
O -1.733 -2.848 4.943
H 1.064 -0.405 -0.292
C -0.895 0.263 0.335
C -1.008 -0.524 1.427
H 0.589 2.596 -3.760
C -1.490 -2.210 3.939
C 0.252 0.270 -0.538
H -0.536 -2.363 3.409
C 2.651 0.226 -2.275
C 1.442 1.957 -3.583
H 2.266 2.016 -4.280
C 1.473 1.118 -2.534
C 0.342 1.069 -1.621
H -0.193 -1.194 1.672

C=C(C)/C=C/C=C\C=C\C=O, C10H12O:

Rotational constants (GHz): 2.786, 0.328, 0.294

23
C=C(C)/C=C/C=C\C=C\C=O
H 2.513 -1.256 -1.866
C 0.527 0.178 0.563
C 0.383 -1.636 -3.440
H 1.285 -2.003 -3.914
H -0.462 0.137 0.126
C 1.590 -0.903 -1.424
C -0.104 1.756 3.825
H -1.765 -1.392 -3.652
H 2.609 -0.282 0.293
H -0.876 2.166 4.460
C 0.683 0.712 1.792
H 0.910 1.760 4.201
C 0.397 -1.073 -2.216
H -2.115 0.223 1.862
O -0.963 -2.267 -5.281
C -0.389 1.256 2.612
C -0.870 -1.774 -4.177
H 1.680 0.746 2.220
H -0.548 -0.730 -1.808
H -2.480 1.678 2.793
C -1.790 1.242 2.076
C 1.641 -0.346 -0.191
H -1.857 1.808 1.146

C=CCCC(=O)O[C@H](C)CC, C9H16O2:

Rotational constants (GHz): 1.927, 0.522, 0.456

27
C=CCCC(=O)O[C@H](C)CC
H -0.316 -1.623 -3.528
H 0.935 -0.183 -1.861
C -0.022 -2.765 -1.759
H 2.707 1.449 2.852
O -1.589 -0.646 0.014
C -0.679 -0.034 -0.488
H 1.216 -4.471 -1.760
C -0.470 1.325 1.446
C -0.152 -0.259 -1.882
C 1.875 0.973 2.335
H 1.110 -3.546 -3.356
H -1.350 3.169 0.785
C 0.721 1.946 2.145
H -1.995 2.559 2.314
H -0.309 -2.885 -0.721
H -0.775 0.408 1.952
H 1.047 2.815 1.569
C 0.813 -3.639 -2.319
H -0.512 0.575 -2.489
H 1.562 0.112 2.926
H 0.378 2.316 3.113
O -0.015 0.960 0.120
C -1.646 2.269 1.324
H -1.696 -1.634 -2.429
H -2.469 1.791 0.797
C -0.607 -1.588 -2.477
H 2.237 0.609 1.376

OC[C@H](Br)Oc1ccccc1, C8H9BrO2:

Rotational constants (GHz): 1.232, 0.487, 0.380

20
OC[C@H](Br)Oc1ccccc1
H 3.910 -0.722 0.173
C -0.769 -0.132 -1.212
H -3.528 0.891 1.300
H -2.371 -0.500 -2.578
O 2.745 -1.318 1.712
C -2.762 0.601 0.596
H 3.320 0.613 1.180
Br 2.444 1.097 -1.618
H 2.004 -0.982 2.223
C 1.885 -0.150 -0.196
C -2.113 -0.182 -1.579
H -0.008 -0.387 -1.933
O 0.846 0.360 0.556
C -1.431 0.653 0.978
H -1.138 0.976 1.966
C -0.442 0.280 0.073
H -4.148 0.139 -0.982
C -3.110 0.180 -0.685
H 1.607 -1.067 -0.710
C 3.059 -0.350 0.736